# Heats of reaction (calculated, isolated molecules, 298.15 K, ±0.6 kcal/mol)

reaction: type | reaction enthalpy (kcal/mol)
C=Cc1cnccc1S + hydrogen, [H][H] -> CCc1cnccc1S: hydrogenation of the C=C bond | -29.5
C=Cc1cnccc1S + nitric acid, O[N+](=O)[O-] -> C=Cc1cnc([N+](=O)[O-])cc1S + water, O: nitration of the aromatic ring with nitric acid | -28.0
C=Cc1cnccc1S + bromine, BrBr -> Sc1ccncc1C(Br)CBr: addition of bromine to the C=C bond | -25.3
C=Cc1cnccc1S + hydrogen chloride, Cl -> CC(Cl)c1cnccc1S: addition of hydrogen chloride to the C=C bond | -14.1
C=Cc1cnccc1S + hydrogen bromide, Br -> CC(Br)c1cnccc1S: addition of hydrogen bromide to the C=C bond | -16.7
C=Cc1cnccc1S + nitric acid, O[N+](=O)[O-] -> C=Cc1cncc([N+](=O)[O-])c1S + water, O: nitration of the aromatic ring with nitric acid | -25.6
C=Cc1cnccc1S + water, O -> CC(O)c1cnccc1S: addition of water to the C=C bond | -10.3
C=Cc1cnccc1S + hydrogen bromide, Br -> Sc1ccncc1CCBr: addition of hydrogen bromide to the C=C bond | -15.9
c1[nH]cc2c1CCC2 + chlorine, ClCl -> Clc1[nH]cc2c1CCC2 + hydrogen chloride, Cl: chlorination of the aromatic ring | -27.9
c1[nH]cc2c1CCC2 + nitric acid, O[N+](=O)[O-] -> O=[N+]([O-])c1[nH]cc2c1CCC2 + water, O: nitration of the aromatic ring with nitric acid | -33.4
c1[nH]cc2c1CCC2 + chlorine, ClCl -> ClC1Cc2c[nH]cc2C1 + hydrogen chloride, Cl: chlorination of a saturated carbon | -31.5
c1[nH]cc2c1CCC2 + chlorine, ClCl -> ClC1CCc2c[nH]cc21 + hydrogen chloride, Cl: chlorination of a saturated carbon | -31.7
CCC(=O)C=CCC=O + water, O -> CCC(=O)C(O)CCC=O: addition of water to the C=C bond | -12.6
CCC(=O)C=CCC=O + hydrogen, [H][H] -> CCC(=O)C=CCCO: hydrogenation of the C=O bond | -18.4
CCC(=O)C=CCC=O + hydrogen, [H][H] -> CCC(O)C=CCC=O: hydrogenation of the C=O bond | -11.2
CCC(=O)C=CCC=O + chlorine, ClCl -> O=CCC=CC(=O)CCCl + hydrogen chloride, Cl: chlorination of a saturated carbon | -28.0
CCC(=O)C=CCC=O + hydroxylamine, NO -> CCC(=O)C=CCC=NO + water, O: oxime formation | -12.9
CCC(=O)C=CCC=O + water, O -> CCC(O)(O)C=CCC=O: hydration of the carbonyl group | -2.8
CCC(=O)C=CCC=O + hydrogen cyanide, C#N -> CCC(=O)C=CCC(O)C#N: addition of hydrogen cyanide to the carbonyl group | -15.2
CCC(=O)C=CCC=O + hydrogen bromide, Br -> CCC(=O)C(Br)CCC=O: addition of hydrogen bromide to the C=C bond | -16.1